Calculated conformers (gas phase, atoms numbered as in the SMILES, hydrogens last, ±0.004 eV)

**C=C/C=C\[C@H]1C[C@@H]1OC(C)=O**

conformer: shape | energy above the lowest (eV)
- 1: C1-C2-C3-C4 -180°; C3-C4-C5-C6 53°; C6-C7-O8-C9 -156°; C7-O8-C9-C10 180° | 0.000
- 2: C1-C2-C3-C4 -175°; C3-C4-C5-C6 -142°; C6-C7-O8-C9 -168°; C7-O8-C9-C10 179° | 0.004
- 3: C1-C2-C3-C4 180°; C3-C4-C5-C6 -131°; C6-C7-O8-C9 90°; C7-O8-C9-C10 -179° | 0.018
- 4: C1-C2-C3-C4 178°; C3-C4-C5-C6 78°; C6-C7-O8-C9 93°; C7-O8-C9-C10 -178° | 0.036
- 5: C1-C2-C3-C4 -180°; C3-C4-C5-C6 -36°; C6-C7-O8-C9 95°; C7-O8-C9-C10 -179° | 0.085

**C=C/C=C\[C@H]1C[C@H]1c1ccc(C#N)cc1**

- 1: C1-C2-C3-C4 -180°; C3-C4-C5-C6 152°; C6-C7-C8-C9 143° | 0.000
- 2: C1-C2-C3-C4 36°; C3-C4-C5-C6 166°; C6-C7-C8-C9 -44° | 0.120
- 3: C1-C2-C3-C4 -179°; C3-C4-C5-C6 -24°; C6-C7-C8-C9 -51° | 0.166

**C=C/C=C\[C@H]1C[C@@H]1c1ccc(C#N)cc1**

- 1: C1-C2-C3-C4 -179°; C3-C4-C5-C6 149°; C6-C7-C8-C9 -158° | 0.000
- 2: C1-C2-C3-C4 -179°; C3-C4-C5-C6 53°; C6-C7-C8-C9 146° | 0.033
- 3: C1-C2-C3-C4 38°; C3-C4-C5-C6 169°; C6-C7-C8-C9 153° | 0.056
- 4: C1-C2-C3-C4 180°; C3-C4-C5-C6 -122°; C6-C7-C8-C9 -107° | 0.072

**C=C/C=C/[C@H]1C[C@H]1c1ccncc1**

- 1: C1-C2-C3-C4 180°; C3-C4-C5-C6 148°; C6-C7-C8-C9 -32° | 0.000
- 2: C1-C2-C3-C4 180°; C3-C4-C5-C6 26°; C6-C7-C8-C9 13° | 0.028
- 3: C1-C2-C3-C4 -33°; C3-C4-C5-C6 150°; C6-C7-C8-C9 -34° | 0.122
- 4: C1-C2-C3-C4 31°; C3-C4-C5-C6 146°; C6-C7-C8-C9 140° | 0.136

**C=C/C=C/[C@H]1C[C@@H]1c1ccncc1**

- 1: C1-C2-C3-C4 -179°; C3-C4-C5-C6 19°; C6-C7-C8-C9 -31° | 0.000
- 2: C1-C2-C3-C4 179°; C3-C4-C5-C6 -96°; C6-C7-C8-C9 -32° | 0.024
- 3: C1-C2-C3-C4 -180°; C3-C4-C5-C6 -90°; C6-C7-C8-C9 -140° | 0.074
- 4: C1-C2-C3-C4 180°; C3-C4-C5-C6 18°; C6-C7-C8-C9 45° | 0.075

**C=CC[C@H]1C[C@H]1/C=C/C**

- 1: C1-C2-C3-C4 -119°; C2-C3-C4-C5 -150°; C5-C6-C7-C8 -150° | 0.000
- 2: C1-C2-C3-C4 -119°; C2-C3-C4-C5 -153°; C5-C6-C7-C8 -17° | 0.021
- 3: C1-C2-C3-C4 120°; C2-C3-C4-C5 -156°; C5-C6-C7-C8 -21° | 0.030
- 4: C1-C2-C3-C4 120°; C2-C3-C4-C5 83°; C5-C6-C7-C8 -27° | 0.032